Vibrations of N#C[C@H]1CCC=C[C@H]1Br, C7H8BrN (calculated, isolated molecules, harmonic)

Vibrational wavenumbers, cm⁻¹: 83, 111, 145, 197, 227, 317, 405, 409, 479, 542, 560, 634, 734, 748, 855, 892, 952, 986, 994, 1037, 1065, 1082, 1115, 1164, 1207, 1232, 1270, 1314, 1326, 1356, 1383, 1403, 1427, 1482, 1502, 1696, 2296, 3020, 3023, 3063, 3078, 3118, 3122, 3169, 3194
Zero-point energy: 355.4 kJ/mol
Entropy at 298.15 K (vibrations below 60 cm^-1 counted as 60): 387.7 J/(mol K)
Rotational constants (GHz): 1.393, 1.091, 0.706